Conformers of O=C[C@@H](O)/C=C\C(=O)[SiH3] (calculated, gas phase, atoms numbered as in the SMILES, hydrogens last, ±0.4 kJ/mol)

{"conformer": "1", "shape": "O1-C2-C3-O4 0°; C2-C3-O4-H12 -3°; C2-C3-C5-C6 83°; C5-C6-C7-O8 -20°; hydrogen bond O4-H···O1 2.02 Å", "delta_e_kj_per_mol": 0.0}
{"conformer": "2", "shape": "O1-C2-C3-O4 0°; C2-C3-O4-H12 -2°; C2-C3-C5-C6 82°; C5-C6-C7-O8 -18°; hydrogen bond O4-H···O1 2.02 Å", "delta_e_kj_per_mol": 0.1}
{"conformer": "3", "shape": "O1-C2-C3-O4 0°; C2-C3-O4-H12 -2°; C2-C3-C5-C6 83°; C5-C6-C7-O8 -20°; hydrogen bond O4-H···O1 2.02 Å", "delta_e_kj_per_mol": 0.4}
{"conformer": "4", "shape": "O1-C2-C3-O4 -152°; C2-C3-O4-H12 -166°; C2-C3-C5-C6 174°; C5-C6-C7-O8 17°; hydrogen bond O4-H···O8 1.91 Å", "delta_e_kj_per_mol": 8.0}
{"conformer": "5", "shape": "O1-C2-C3-O4 -156°; C2-C3-O4-H12 63°; C2-C3-C5-C6 -59°; C5-C6-C7-O8 -22°; hydrogen bond O4-H···O8 1.92 Å", "delta_e_kj_per_mol": 12.2}